A distorted molecule, calculated positions (Å) and forces (kcal/mol/Å, ±0.2). Atoms in the order of the SMILES, hydrogens last

CP(C)CC(=S)OCO

Energy above the relaxed shape: 92.1 kcal/mol

C1: at (0.984, 0.617, 1.773); force (169.0, -22.6, -279.8)
P2: at (0.388, 1.989, 0.668); force (-13.3, -19.8, -45.8)
C3: at (1.443, 1.799, -0.891); force (1.5, 77.9, 35.0)
C4: at (-1.188, 1.178, -0.109); force (-18.2, 29.9, -1.1)
C5: at (-0.957, -0.212, -0.677); force (-80.6, 7.8, 187.4)
S6: at (-0.692, -0.689, -2.080); force (37.5, -34.4, -129.7)
O7: at (-1.328, -1.139, 0.392); force (19.6, 76.1, -19.4)
C8: at (-1.216, -2.520, 0.147); force (98.5, 78.7, -34.0)
O9: at (0.150, -2.865, 0.156); force (5.0, 20.6, -132.5)
H10: at (1.888, 0.912, 2.117); force (60.5, 24.7, 36.9)
H11: at (1.243, -0.393, 1.173); force (-22.9, 49.2, 30.2)
H12: at (0.343, 0.504, 2.369); force (-207.1, -45.7, 207.3)
H13: at (1.714, 0.863, -1.173); force (-1.7, -71.1, -24.0)
H14: at (2.403, 2.174, -0.578); force (14.2, 12.7, 7.2)
H15: at (1.197, 2.466, -1.743); force (-9.9, -14.3, 14.0)
H16: at (-1.500, 1.818, -1.011); force (14.0, -14.2, 33.3)
H17: at (-2.019, 1.310, 0.712); force (33.9, -21.9, -38.8)
H18: at (-1.566, -2.855, 0.980); force (-63.8, -66.1, 106.0)
H19: at (-1.740, -2.603, -0.723); force (-28.2, -37.3, -56.8)
H20: at (0.374, -2.567, -0.929); force (-7.9, -30.3, 104.7)